## Bond lengths and angles (computed, gas phase, atoms numbered as in the SMILES, hydrogens last)

### CC(C)(Cl)CS

| bond | length (Å) |
| --- | --- |
| C1-C2 | 1.520 |
| C2-C3 | 1.515 |
| C2-Cl4 | 1.814 |
| C2-C5 | 1.527 |
| C5-S6 | 1.807 |

| angle | value (degrees) |
| --- | --- |
| C1-C2-C3 | 111.3 |
| C1-C2-Cl4 | 107.2 |
| C1-C2-C5 | 109.1 |
| C3-C2-Cl4 | 108.0 |
| C3-C2-C5 | 113.2 |
| Cl4-C2-C5 | 107.8 |
| C2-C5-S6 | 116.9 |

### CC(C)(F)CBr

| bond | length (Å) |
| --- | --- |
| C1-C2 | 1.511 |
| C2-C3 | 1.511 |
| C2-F4 | 1.409 |
| C2-C5 | 1.521 |
| C5-Br6 | 1.940 |

| angle | value (degrees) |
| --- | --- |
| C1-C2-C3 | 113.0 |
| C1-C2-F4 | 107.0 |
| C1-C2-C5 | 113.1 |
| C3-C2-F4 | 107.0 |
| C3-C2-C5 | 113.1 |
| F4-C2-C5 | 102.8 |
| C2-C5-Br6 | 112.7 |

### CC(C)(F)CCN

| bond | length (Å) |
| --- | --- |
| C1-C2 | 1.514 |
| C2-C3 | 1.513 |
| C2-F4 | 1.411 |
| C2-C5 | 1.520 |
| C5-C6 | 1.519 |
| C6-N7 | 1.463 |

| angle | value (degrees) |
| --- | --- |
| C1-C2-C3 | 111.7 |
| C1-C2-F4 | 106.6 |
| C1-C2-C5 | 113.5 |
| C3-C2-F4 | 106.5 |
| C3-C2-C5 | 111.2 |
| F4-C2-C5 | 107.0 |
| C2-C5-C6 | 114.9 |
| C5-C6-N7 | 109.1 |

### CC(C)(F)CCl

| bond | length (Å) |
| --- | --- |
| C1-C2 | 1.510 |
| C2-C3 | 1.510 |
| C2-F4 | 1.407 |
| C2-C5 | 1.522 |
| C5-Cl6 | 1.781 |

| angle | value (degrees) |
| --- | --- |
| C1-C2-C3 | 113.0 |
| C1-C2-F4 | 107.2 |
| C1-C2-C5 | 112.8 |
| C3-C2-F4 | 107.2 |
| C3-C2-C5 | 112.8 |
| F4-C2-C5 | 103.1 |
| C2-C5-Cl6 | 112.1 |

### CC(C)(F)CO

| bond | length (Å) |
| --- | --- |
| C1-C2 | 1.511 |
| C2-C3 | 1.511 |
| C2-F4 | 1.414 |
| C2-C5 | 1.519 |
| C5-O6 | 1.410 |

| angle | value (degrees) |
| --- | --- |
| C1-C2-C3 | 112.9 |
| C1-C2-F4 | 106.9 |
| C1-C2-C5 | 112.8 |
| C3-C2-F4 | 107.2 |
| C3-C2-C5 | 111.3 |
| F4-C2-C5 | 105.2 |
| C2-C5-O6 | 112.5 |